Geometry, calculated (isolated molecules, Å, at the energy minimum)

**OCC/C(=C\C1CC1)C1CC1, C10H16O**

Rotational constants (GHz): 1.343, 0.788, 0.591

27
C10H16O
O -1.7425 -0.2531 -1.8665
C -0.9570 0.8896 -2.1589
C 0.4640 0.7603 -1.6180
C 0.4805 0.6173 -0.1176
C 0.5545 -0.5679 0.5073
C 0.6250 -1.9014 -0.1150
C -0.0699 -3.0480 0.5842
C 1.4252 -2.9754 0.5808
C 0.3591 1.8974 0.6317
C -0.1023 1.9711 2.0554
C -1.0066 2.4590 0.9587
H -1.6213 -0.4501 -0.9325
H -0.9365 0.9705 -3.2441
H -1.4262 1.7932 -1.7601
H 0.9471 -0.0892 -2.0987
H 1.0216 1.6572 -1.8994
H 0.5720 -0.5730 1.5932
H 0.6070 -1.9413 -1.1931
H -0.5470 -3.7914 -0.0353
H -0.5831 -2.8221 1.5074
H 1.9184 -2.6983 1.5008
H 1.9676 -3.6738 -0.0372
H 1.0892 2.6443 0.3429
H 0.3645 2.7071 2.6914
H -0.3800 1.0552 2.5532
H -1.8589 1.8411 0.7163
H -1.1643 3.5217 0.8532

**OCC/C(=C/C1CCC1)C1CC1, C11H18O**

Rotational constants (GHz): 1.353, 0.543, 0.437

30
C11H18O
O 1.9769 2.5273 -1.4803
C 2.4603 1.2781 -1.9468
C 1.3899 0.1957 -1.9736
C 0.6854 0.0339 -0.6530
C -0.6501 0.1128 -0.5763
C -1.4919 0.0372 0.6463
C -2.6952 1.0076 0.7634
C -3.4971 -0.1306 1.4290
C -2.5098 -1.1267 0.7857
C 1.5724 -0.1742 0.5272
C 2.4695 -1.3861 0.5638
C 1.3180 -1.2693 1.5218
H 1.1376 2.7036 -1.9097
H 3.2591 0.9985 -1.2619
H 2.8972 1.3810 -2.9443
H 1.8820 -0.7400 -2.2568
H 0.6590 0.4216 -2.7545
H -1.2000 0.2534 -1.5053
H -0.8830 0.1014 1.5460
H -3.0930 1.2398 -0.2254
H -2.5463 1.9330 1.3152
H -3.3856 -0.1089 2.5120
H -4.5516 -0.2248 1.1817
H -2.2025 -2.0006 1.3573
H -2.8576 -1.4469 -0.1972
H 2.0149 0.7329 0.9213
H 3.4713 -1.2682 0.9474
H 2.3686 -2.1009 -0.2399
H 1.5368 -1.0736 2.5606
H 0.4649 -1.9073 1.3460

**OCC/C(=C\C1CCC1)C1CC1, C11H18O**

Rotational constants (GHz): 1.290, 0.588, 0.478

30
C11H18O
O -2.1310 1.2997 -0.6168
C -1.6528 0.9416 -1.9020
C -0.7568 -0.2935 -1.8545
C 0.4650 -0.0567 -1.0039
C 0.5564 -0.4313 0.2819
C -0.4743 -1.1160 1.1071
C -0.9613 -0.4065 2.4006
C -1.0104 -1.7876 3.0876
C -0.0354 -2.2995 2.0066
C 1.5511 0.6943 -1.6920
C 2.6535 1.4017 -0.9645
C 1.5777 2.2065 -1.6365
H -1.3710 1.3170 -0.0271
H -1.1125 1.7752 -2.3588
H -2.5351 0.7390 -2.5060
H -0.4438 -0.5304 -2.8746
H -1.3396 -1.1354 -1.4851
H 1.4816 -0.2135 0.8085
H -1.3434 -1.4034 0.5179
H -1.8773 0.1776 2.3351
H -0.1654 0.2114 2.8187
H -0.6977 -1.8510 4.1269
H -1.9931 -2.2442 2.9828
H -0.1684 -3.3066 1.6173
H 1.0010 -2.1718 2.3214
H 1.8240 0.2825 -2.6564
H 2.6537 1.3810 0.1141
H 3.6333 1.3884 -1.4163
H 0.8510 2.6829 -0.9944
H 1.8211 2.7488 -2.5376

**OCC/C(=C\CF)C1CC1, C8H13FO**

Rotational constants (GHz): 1.676, 1.041, 0.799

23
C8H13FO
O 2.1592 -0.7224 0.5244
C 1.2153 -1.7365 0.2481
C 0.1509 -1.3103 -0.7645
C -0.4935 -0.0019 -0.4002
C -0.2552 1.1285 -1.0785
C 0.6615 1.2153 -2.2530
F 2.0016 1.0089 -1.8658
C -1.3521 -0.0409 0.8102
C -0.7196 0.1871 2.1651
C -1.6899 1.1857 1.6040
H 2.3138 -0.2153 -0.2787
H 0.7449 -1.9836 1.1988
H 1.7115 -2.6370 -0.1254
H 0.6069 -1.2564 -1.7533
H -0.6086 -2.0961 -0.8000
H -0.7270 2.0478 -0.7591
H 0.6250 2.1992 -2.7129
H 0.4487 0.4607 -3.0081
H -2.1109 -0.8142 0.7857
H 0.3279 0.4500 2.1611
H -1.0426 -0.4370 2.9847
H -1.2923 2.1336 1.2774
H -2.6757 1.2350 2.0400

**OCC/C(=C/c1ccncc1)C1CC1, C12H15NO**

Rotational constants (GHz): 1.144, 0.415, 0.355

29
C12H15NO
O 2.2683 1.5880 -2.2291
C 2.5004 0.1915 -2.2342
C 2.3572 -0.4186 -0.8425
C 0.9460 -0.2832 -0.3361
C 0.6628 0.6391 0.6022
C -0.6480 0.9997 1.1605
C -0.7422 1.3849 2.4991
C -1.9778 1.7315 3.0278
N -3.1116 1.7425 2.3219
C -3.0134 1.4002 1.0345
C -1.8277 1.0279 0.4154
C -0.0563 -1.1903 -0.9663
C 0.0905 -2.6772 -0.7580
C -1.0630 -1.9380 -0.1427
H 1.4616 1.7471 -1.7315
H 1.8260 -0.3111 -2.9352
H 3.5175 0.0555 -2.5955
H 3.0509 0.0882 -0.1711
H 2.6343 -1.4735 -0.8961
H 1.5013 1.1776 1.0332
H 0.1392 1.4046 3.1259
H -2.0631 2.0174 4.0682
H -3.9344 1.4281 0.4659
H -1.8255 0.7759 -0.6345
H -0.3780 -0.9037 -1.9611
H 0.8751 -3.0062 -0.0921
H -0.1029 -3.3294 -1.5958
H -1.0390 -1.7816 0.9249
H -2.0483 -2.0870 -0.5579

**OCC/C=C(/C1CC1)C(F)(F)F, C8H11F3O**

Rotational constants (GHz): 1.059, 0.784, 0.573

23
C8H11F3O
O -0.3643 2.2434 -1.5518
C -0.4664 2.7805 -0.2466
C 0.2657 1.9425 0.7969
C -0.2333 0.5330 0.8022
C 0.4322 -0.5747 0.4645
C -0.1803 -1.9245 0.3917
C -0.6738 -2.4305 -0.9410
C -1.6499 -2.0905 0.1498
C 1.8872 -0.4995 0.0748
F 2.4033 -1.7054 -0.1672
F 2.6505 0.0637 1.0234
F 2.0768 0.2312 -1.0451
H 0.5523 2.0067 -1.7124
H -0.0866 3.8054 -0.2147
H -1.5325 2.8136 -0.0239
H 1.3376 1.9940 0.6165
H 0.0869 2.3932 1.7763
H -1.2773 0.4110 1.0685
H 0.2852 -2.6727 1.0190
H -0.6134 -1.7455 -1.7735
H -0.5037 -3.4685 -1.1799
H -2.1457 -2.9015 0.6597
H -2.2505 -1.2049 0.0129